**Bond lengths and angles of C1CO[C@H]2[C@H](C1)C[C@H]1NCN[C@@H]21 (computed, isolated molecules, atoms numbered as in the SMILES, hydrogens last)**

bond	length (Å)
C1-C2	1.525
C2-O3	1.424
O3-C4	1.410
C4-C5	1.520
C5-C6	1.517
C5-C7	1.523
C7-C8	1.549
C8-N9	1.468
N9-C10	1.452
C10-N11	1.469
N11-C12	1.465
C6-C1	1.532
C12-C8	1.561
C12-C4	1.520

angle	value (degrees)
C2-C1-C6	111.7
C1-C2-O3	112.9
C2-O3-C4	109.3
O3-C4-C5	112.5
O3-C4-C12	114.0
C5-C4-C12	105.0
C4-C5-C6	109.2
C4-C5-C7	101.5
C6-C5-C7	120.7
C5-C6-C1	107.4
C5-C7-C8	105.0
C7-C8-N9	112.6
C7-C8-C12	106.0
N9-C8-C12	105.7